Enthalpies of isomers, calculated (gas phase, 298.15 K)

C10H15N3S (±3 kJ/mol):

{"isomer": "C1CN[C@@H]2CCCc3nsnc3[C@H]2C1", "delta_h_relative_to_the_lowest_isomer_listed_kj_per_mol": 0}
{"isomer": "Sc1ccnc(NC[C@@H]2CCCN2)c1", "delta_h_relative_to_the_lowest_isomer_listed_kj_per_mol": 34}
{"isomer": "S[C@@H](Nc1ccnnc1)C1CCCC1", "delta_h_relative_to_the_lowest_isomer_listed_kj_per_mol": 125}

C11H19FO4S2 (±1.2 kJ/mol):

{"isomer": "CCO[C@@]12C[C@]1(SC)[C@@](F)(SC)C[C@@H]2C(O)(O)O", "delta_h_relative_to_the_lowest_isomer_listed_kj_per_mol": 0}
{"isomer": "CCO[C@@]12C[C@]1(SC)[C@@](F)(SC)C[C@H]2C(O)(O)O", "delta_h_relative_to_the_lowest_isomer_listed_kj_per_mol": 19}

C14H17Cl (±1 kJ/mol):

{"isomer": "C=C[C@@H](CCl)C[C@H](C=C)c1ccccc1", "delta_h_relative_to_the_lowest_isomer_listed_kj_per_mol": 0}
{"isomer": "C=C[C@@H](CCl)C[C@@H](C=C)c1ccccc1", "delta_h_relative_to_the_lowest_isomer_listed_kj_per_mol": 2}